## Calculated geometry (gas phase, Å, at the energy minimum)

### CC(=O)NC[C@@H](C)CO[C@@]1(O)C[C@H](O)O[C@H](/C=C\C2CCCC2)S1, C17H29NO5S

53
CC(=O)NC[C@@H](C)CO[C@@]1(O)C[C@H](O)O[C@H](/C=C\C2CCCC2)S1 C17H29NO5S
C -3.16 0.29 0.71
H -1.60 3.27 3.67
H -1.93 0.12 -1.05
H 1.22 -3.39 0.06
H 3.28 1.15 -2.22
H -2.86 -1.32 -0.69
H 3.45 1.31 2.31
C 0.45 1.89 3.31
H 2.63 -2.01 -1.55
C -2.28 -0.52 -0.24
C 1.58 1.06 2.70
H 1.71 0.46 -4.23
C 2.39 0.91 -1.64
H -4.17 -1.44 1.53
H 1.76 0.16 3.30
H -2.84 -0.84 2.53
H 0.19 0.90 -0.20
H 0.14 0.82 -3.51
O -1.04 -2.87 -1.04
H 2.06 -2.79 -4.19
H 1.14 -2.01 1.20
C 1.47 -2.30 -3.41
C 0.97 1.41 0.35
C -0.60 -2.29 -0.06
H 0.95 -3.08 -2.86
C -2.52 1.59 1.15
H -3.24 2.20 1.69
H -0.07 1.29 4.06
S 0.31 3.03 0.85
H -4.37 0.04 2.48
C -0.57 2.38 2.31
H 2.86 2.40 -0.23
H -0.53 -1.50 -3.58
H 0.90 2.76 3.79
O 2.74 1.85 2.65
O 1.26 0.52 1.44
N -1.15 -1.15 0.43
H 0.76 -0.46 -1.49
H 0.21 -3.49 1.50
C 2.16 1.63 -0.53
H -2.16 2.16 0.29
C 0.58 -2.82 0.73
C 0.45 -1.30 -4.00
O -1.29 3.48 2.79
C 2.37 -1.48 -2.47
O -1.41 1.30 2.02
H -0.66 -0.64 1.15
C 0.94 0.08 -3.55
H 0.36 -1.38 -5.08
H -4.02 0.60 0.11
H 3.30 -1.20 -2.97
C -3.67 -0.54 1.88
C 1.56 -0.20 -2.19

Rotational constants (GHz): 0.298, 0.183, 0.146

### CC(=O)NC[C@@H](C)c1ccc([Si](C)(C)CS(N)(=O)=O)[nH]1, C12H23N3O3SSi

43
CC(=O)NC[C@@H](C)c1ccc([Si](C)(C)CS(N)(=O)=O)[nH]1 C12H23N3O3SSi
H -3.72 -1.01 1.07
C -0.64 -2.52 0.49
O -0.35 1.90 -2.11
C -0.85 -0.35 -2.74
S -0.49 2.68 1.21
H 2.91 -2.38 -1.53
H -0.38 4.67 0.28
O 0.75 1.99 0.96
H -1.85 1.34 -0.08
H 0.15 0.64 3.53
H 0.97 0.21 0.42
N 1.41 0.54 -2.41
H 1.97 1.33 -2.13
C -3.27 -0.89 2.06
C 0.08 0.78 -2.39
N -0.78 3.78 0.03
H -0.48 3.42 -0.87
H -3.20 -1.87 2.52
H 3.11 0.38 -0.21
H -0.78 -0.72 4.17
H -1.45 -3.18 0.77
H -2.71 2.06 1.30
H 1.41 -1.40 -3.14
C -0.51 -1.20 0.89
C 1.25 -1.71 -0.43
H 2.97 -0.59 -3.18
N 0.65 -0.74 0.31
H 4.38 -0.43 -1.12
C 2.07 -0.74 -2.58
H -1.86 0.05 -2.78
H 3.81 -1.11 0.41
C 2.46 -1.42 -1.26
H -1.46 0.91 4.18
H -0.80 -1.13 -1.98
C 0.47 -2.85 -0.33
C 3.50 -0.60 -0.50
Si -1.58 -0.11 1.93
C -1.80 1.54 0.99
H 0.67 -3.79 -0.80
O -0.63 3.37 2.46
C -0.85 0.21 3.61
H -3.94 -0.28 2.67
H -0.60 -0.79 -3.70

Rotational constants (GHz): 0.381, 0.260, 0.207

### CC(=O)NC[C@@H](C)c1cnc(Br)nc1, C9H12BrN3O

26
CC(=O)NC[C@@H](C)c1cnc(Br)nc1 C9H12BrN3O
N -1.12 1.29 2.85
H 0.16 1.60 -1.33
H -0.76 0.38 -4.37
C -2.31 0.94 2.40
H -1.75 -1.18 0.04
C -0.23 -0.21 1.21
C 2.03 -1.33 1.40
N -2.60 0.09 1.43
C -0.08 0.70 2.25
H -1.97 0.04 -3.14
H 2.82 -1.82 0.82
C -1.54 -0.48 0.84
C 0.93 -0.83 0.47
H 1.64 -2.05 2.12
C 1.52 0.16 -0.54
O 0.41 -1.24 -2.63
H 1.97 1.01 -0.01
C 0.04 -0.10 -2.46
H -1.14 1.61 -3.14
H 0.55 -1.67 -0.11
Br -3.78 1.77 3.23
H 2.30 -0.34 -1.10
N 0.55 0.68 -1.47
H 0.90 0.98 2.62
C -1.02 0.54 -3.33
H 2.49 -0.51 1.96

Rotational constants (GHz): 0.953, 0.234, 0.201